Conformers (computed, isolated molecules, atoms numbered as in the SMILES, hydrogens last, ±0.1 kcal/mol)

O=C(O)c1ncccc1C1CC1:

| conformer | shape | ΔE (kcal/mol) |
| --- | --- | --- |
| 1 | O1-C2-O3-H13 179°; O1-C2-C4-N5 -177°; C8-C9-C10-C11 -95°; hydrogen bond O3-H···N5 1.91 Å | 0.00 |
| 2 | O1-C2-O3-H13 1°; O1-C2-C4-N5 -148°; C8-C9-C10-C11 -33° | 4.37 |
| 3 | O1-C2-O3-H13 0°; O1-C2-C4-N5 -59°; C8-C9-C10-C11 113° | 5.67 |

C[S@](=O)[C@@H](C#N)CC=O:

| conformer | shape | ΔE (kcal/mol) |
| --- | --- | --- |
| 1 | C1-S2-C4-C5 -59°; S2-C4-C7-C8 153°; C4-C7-C8-O9 -5° | 0.00 |
| 2 | C1-S2-C4-C5 48°; S2-C4-C7-C8 77°; C4-C7-C8-O9 8° | 0.20 |
| 3 | C1-S2-C4-C5 47°; S2-C4-C7-C8 166°; C4-C7-C8-O9 -8° | 0.82 |
| 4 | C1-S2-C4-C5 -62°; S2-C4-C7-C8 156°; C4-C7-C8-O9 132° | 2.06 |
| 5 | C1-S2-C4-C5 -56°; S2-C4-C7-C8 -90°; C4-C7-C8-O9 9° | 2.20 |

CC(=O)c1ccc(C=O)[nH]1:

| conformer | shape | ΔE (kcal/mol) |
| --- | --- | --- |
| 1 | C1-C2-C4-C5 0°; C6-C7-C8-O9 180° | 0.00 |
| 2 | C1-C2-C4-C5 0°; C6-C7-C8-O9 0° | 2.61 |
| 3 | C1-C2-C4-C5 180°; C6-C7-C8-O9 180° | 2.90 |
| 4 | C1-C2-C4-C5 180°; C6-C7-C8-O9 0° | 6.87 |

CO[C@]12CCC[C@H]1CC[C@H]2NS(=O)(=O)c1cccnn1:

| conformer | shape | ΔE (kcal/mol) |
| --- | --- | --- |
| 1 | C1-O2-C3-C4 178°; C9-C10-N11-S12 -157°; C10-N11-S12-O13 36°; N11-S12-C15-C16 135° | 0.00 |
| 2 | C1-O2-C3-C4 -178°; C9-C10-N11-S12 -83°; C10-N11-S12-O13 -41°; N11-S12-C15-C16 -137° | 0.67 |
| 3 | C1-O2-C3-C4 -179°; C9-C10-N11-S12 -116°; C10-N11-S12-O13 -37°; N11-S12-C15-C16 130° | 1.08 |
| 4 | C1-O2-C3-C4 47°; C9-C10-N11-S12 -171°; C10-N11-S12-O13 -65°; N11-S12-C15-C16 -128° | 1.26 |
| 5 | C1-O2-C3-C4 67°; C9-C10-N11-S12 -59°; C10-N11-S12-O13 54°; N11-S12-C15-C16 142° | 1.83 |

CO[C@]12CCC[C@@H]1CC[C@H]2NS(=O)(=O)c1cccnn1:

| conformer | shape | ΔE (kcal/mol) |
| --- | --- | --- |
| 1 | C1-O2-C3-C4 -56°; C9-C10-N11-S12 -141°; C10-N11-S12-O13 -180°; N11-S12-C15-C16 -149° | 0.00 |
| 2 | C1-O2-C3-C4 -73°; C9-C10-N11-S12 -140°; C10-N11-S12-O13 -47°; N11-S12-C15-C16 -146° | 0.59 |
| 3 | C1-O2-C3-C4 -59°; C9-C10-N11-S12 -127°; C10-N11-S12-O13 41°; N11-S12-C15-C16 -121° | 0.66 |
| 4 | C1-O2-C3-C4 -58°; C9-C10-N11-S12 -145°; C10-N11-S12-O13 -34°; N11-S12-C15-C16 134° | 1.09 |